Isomers, computed (gas phase, 298.15 K, ±1.3 kJ/mol)

C18H31NOS

isomer	relative enthalpy (kJ/mol)
CC(C)[C@H](CC(=O)[C@@]12CC[C@@H]1CC2)[C@H]1CN(C(C)C)CS1	9
CC(C)[C@H](CC(=O)[C@@]12CC[C@@H]1CC2)[C@@H]1CN(C(C)C)CS1	0

C11H13F4N3O3

isomer	relative enthalpy (kJ/mol)
CC(=O)[C@H]1C[C@@H](C(F)(F)F)[C@](F)(C#CNO)[C@]1(N)/C=N\O	15
CC(=O)[C@H]1C[C@@H](C(F)(F)F)[C@@](F)(C#CNO)[C@]1(N)/C=N/O	0
CC(=O)[C@H]1C[C@H](C(F)(F)F)[C@@](F)(C#CNO)[C@@]1(N)/C=N\O	11
CC(=O)[C@H]1C[C@@H](C(F)(F)F)[C@](F)(C#CNO)[C@]1(N)/C=N/O	4

C9H15NO4

isomer	relative enthalpy (kJ/mol)
O=[N+]([O-])[C@H]1OCCCC[C@H]2CCO[C@@H]21	469
CC[C@H]1CN(C(C)=O)CO[C@@H]1C(=O)O	82
CC(C)(C)CC(=O)OC(=O)CC(N)=O	15
NC(=O)[C@H]1C[C@@H](CO)CC[C@@H]1C(=O)O	0
C=C[C@H](OC(=O)CCC(=O)O)N(C)C	140
O=C(O)OC[C@H]1CO[C@@H]2NCCC[C@H]12	106
C=C[C@H](OC(=O)CN(C)C)C(=O)OC	227
C=C[C@H](NC(C)=O)OC(=O)CCOC	176

C7H10

isomer	relative enthalpy (kJ/mol)
C=CCCC#CC	0
C#CCCCC=C	14
C=CCC#CCC	3
C#CCCC1CC1	40
C#CCCC(=C)C	2